# Computed bond lengths and angles of CC(C)(C)/C=C\N1CC[C@H](C(N)=O)[C@H]1S(C)(=O)=O (isolated molecules, atoms numbered as in the SMILES, hydrogens last)

{"bond": "C1-C2", "length_angstrom": 1.534}
{"bond": "C2-C3", "length_angstrom": 1.533}
{"bond": "C2-C4", "length_angstrom": 1.528}
{"bond": "C2-C5", "length_angstrom": 1.512}
{"bond": "C5=C6", "length_angstrom": 1.342}
{"bond": "C6-N7", "length_angstrom": 1.403}
{"bond": "N7-C8", "length_angstrom": 1.469}
{"bond": "C8-C9", "length_angstrom": 1.523}
{"bond": "C9-C10", "length_angstrom": 1.525}
{"bond": "C10-C11", "length_angstrom": 1.525}
{"bond": "C11-N12", "length_angstrom": 1.354}
{"bond": "C11=O13", "length_angstrom": 1.217}
{"bond": "C10-C14", "length_angstrom": 1.551}
{"bond": "C14-S15", "length_angstrom": 1.806}
{"bond": "S15-C16", "length_angstrom": 1.763}
{"bond": "S15=O17", "length_angstrom": 1.434}
{"bond": "S15=O18", "length_angstrom": 1.444}
{"bond": "C14-N7", "length_angstrom": 1.435}

{"angle": "C1-C2-C3", "value_degrees": 108.0}
{"angle": "C1-C2-C4", "value_degrees": 107.9}
{"angle": "C1-C2-C5", "value_degrees": 106.7}
{"angle": "C3-C2-C4", "value_degrees": 110.0}
{"angle": "C3-C2-C5", "value_degrees": 110.5}
{"angle": "C4-C2-C5", "value_degrees": 113.6}
{"angle": "C2-C5-C6", "value_degrees": 132.3}
{"angle": "C5-C6-N7", "value_degrees": 128.2}
{"angle": "C6-N7-C8", "value_degrees": 120.9}
{"angle": "C6-N7-C14", "value_degrees": 117.0}
{"angle": "C8-N7-C14", "value_degrees": 108.6}
{"angle": "N7-C8-C9", "value_degrees": 104.0}
{"angle": "C8-C9-C10", "value_degrees": 103.5}
{"angle": "C9-C10-C11", "value_degrees": 113.6}